**Conformers, calculated (gas phase, atoms numbered as in the SMILES, hydrogens last, ±0.1 kcal/mol)**

**CS(=O)(=O)C[C@@H](O)[C@H](O)S(C)(=O)=O**

| conformer | shape | relative energy (kcal/mol) |
| --- | --- | --- |
| 1 | C1-S2-C5-C6 -77°; S2-C5-C6-O7 71°; C5-C6-O7-H20 -174°; C5-C6-C8-O9 -73°; C6-C8-O9-H22 -34°; hydrogen bond O7-H···O13 2.02 Å; hydrogen bond O9-H···O7 2.11 Å | 0.00 |
| 2 | C1-S2-C5-C6 61°; S2-C5-C6-O7 -67°; C5-C6-O7-H20 180°; C5-C6-C8-O9 -83°; C6-C8-O9-H22 73°; hydrogen bond O7-H···O13 2.00 Å; hydrogen bond O9-H···O3 1.79 Å | 0.05 |
| 3 | C1-S2-C5-C6 -67°; S2-C5-C6-O7 165°; C5-C6-O7-H20 -177°; C5-C6-C8-O9 -72°; C6-C8-O9-H22 -36°; hydrogen bond O7-H···O13 2.03 Å; hydrogen bond O9-H···O7 2.15 Å | 0.12 |
| 4 | C1-S2-C5-C6 178°; S2-C5-C6-O7 155°; C5-C6-O7-H20 74°; C5-C6-C8-O9 74°; C6-C8-O9-H22 -49°; hydrogen bond O7-H···O12 1.99 Å; hydrogen bond O9-H···O4 1.77 Å | 0.18 |
| 5 | C1-S2-C5-C6 79°; S2-C5-C6-O7 75°; C5-C6-O7-H20 -62°; C5-C6-C8-O9 -171°; C6-C8-O9-H22 31°; hydrogen bond O7-H···O4 2.00 Å; hydrogen bond O9-H···O7 2.04 Å | 0.70 |

**CC(C)(C)[C@@H]1[C@@H]2CCCN(CO)[C@]21C(=O)Nc1cnc(NN)[nH]1**

| conformer | shape | relative energy (kcal/mol) |
| --- | --- | --- |
| 1 | C1-C2-C5-C6 163°; C9-N10-C11-O12 -173°; N10-C11-O12-H43 -53°; N10-C13-C14-O15 -93°; C13-C14-N16-C17 -174°; C5 on C6 equatorial; C11 on N10 equatorial; C14 on C13 axial; C5 on C13 equatorial; hydrogen bond N16-H···O12 2.12 Å; hydrogen bond N23-H···O15 2.04 Å | 0.00 |
| 2 | C1-C2-C5-C6 0°; C9-N10-C11-O12 -174°; N10-C11-O12-H43 58°; N10-C13-C14-O15 -156°; C13-C14-N16-C17 -179°; hydrogen bond N16-H···N10 2.06 Å; hydrogen bond N23-H···O15 2.04 Å | 0.71 |
| 3 | C1-C2-C5-C6 125°; C9-N10-C11-O12 -169°; N10-C11-O12-H43 -65°; N10-C13-C14-O15 -152°; C13-C14-N16-C17 178°; hydrogen bond N16-H···N10 2.09 Å; hydrogen bond N23-H···O15 2.04 Å | 1.12 |
| 4 | C1-C2-C5-C6 -1°; C9-N10-C11-O12 -165°; N10-C11-O12-H43 -156°; N10-C13-C14-O15 -150°; C13-C14-N16-C17 -180°; hydrogen bond N23-H···O15 2.04 Å | 2.14 |
| 5 | C1-C2-C5-C6 -80°; C9-N10-C11-O12 -173°; N10-C11-O12-H43 -169°; N10-C13-C14-O15 -92°; C13-C14-N16-C17 -174°; C5 on C6 equatorial; C11 on N10 equatorial; C14 on C13 axial; C5 on C13 equatorial; hydrogen bond N16-H···O12 2.13 Å; hydrogen bond N23-H···O15 2.04 Å | 3.07 |

**CC(C)(C)[C@@H]1[C@H]2CCCN(CO)[C@@]21C(=O)Nc1cnc(NN)[nH]1**

| conformer | shape | relative energy (kcal/mol) |
| --- | --- | --- |
| 1 | C1-C2-C5-C6 150°; C9-N10-C11-O12 73°; N10-C11-O12-H43 -86°; N10-C13-C14-O15 161°; C13-C14-N16-C17 -180°; hydrogen bond N16-H···O12 1.85 Å; hydrogen bond N23-H···O15 2.01 Å | 0.00 |
| 2 | C1-C2-C5-C6 29°; C9-N10-C11-O12 72°; N10-C11-O12-H43 178°; N10-C13-C14-O15 162°; C13-C14-N16-C17 180°; hydrogen bond N16-H···O12 1.85 Å; hydrogen bond N23-H···O15 2.07 Å | 0.92 |
| 3 | C1-C2-C5-C6 28°; C9-N10-C11-O12 71°; N10-C11-O12-H43 179°; N10-C13-C14-O15 163°; C13-C14-N16-C17 -179°; hydrogen bond N16-H···O12 1.85 Å; hydrogen bond N23-H···O15 2.00 Å | 1.45 |
| 4 | C1-C2-C5-C6 -93°; C9-N10-C11-O12 53°; N10-C11-O12-H43 59°; N10-C13-C14-O15 -24°; C13-C14-N16-C17 178°; hydrogen bond O12-H···O15 1.85 Å; hydrogen bond N23-H···O15 2.04 Å | 2.63 |
| 5 | C1-C2-C5-C6 29°; C9-N10-C11-O12 72°; N10-C11-O12-H43 178°; N10-C13-C14-O15 163°; C13-C14-N16-C17 180°; hydrogen bond N16-H···O12 1.86 Å | 5.00 |

**CCC(=O)/N=C/[C@@H]1CO1**

| conformer | shape | relative energy (kcal/mol) |
| --- | --- | --- |
| 1 | C1-C2-C3-O4 4°; C2-C3-N5-C6 133°; N5-C6-C7-C8 -147° | 0.00 |
| 2 | C1-C2-C3-O4 -100°; C2-C3-N5-C6 138°; N5-C6-C7-C8 -146° | 0.98 |